## Computed isomers (isolated molecules, 298.15 K)

### C16H13FO (±0.8 kcal/mol)

| isomer | relative enthalpy (kcal/mol) |
| --- | --- |
| O=C(/C=C/c1ccc(F)cc1)Cc1ccccc1 | 0.0 |
| O=C[C@H](/C=C/c1ccccc1)c1ccc(F)cc1 | 8.2 |
| Fc1ccc(/C=C/C=C/C=C/c2ccco2)cc1 | 29.2 |
| COc1ccc(C=C=Cc2ccc(F)cc2)cc1 | 32.0 |

### C10H6N2O (±0.6 kcal/mol)

| isomer | relative enthalpy (kcal/mol) |
| --- | --- |
| N#Cc1ccc2c(C=O)c[nH]c2c1 | 0.0 |
| N#Cc1c[nH]c2cc(C=O)ccc12 | 0.1 |
| N#Cc1ccc(-c2ccncc2)o1 | 20.8 |
| C#Cc1ccc2nc(C=O)[nH]c2c1 | 30.9 |
| C#Cc1nc2ccc(C=O)cc2[nH]1 | 32.6 |
| C#Cc1ccnc(-c2ccco2)n1 | 55.4 |

### C12H15NO2 (±0.7 kcal/mol)

| isomer | relative enthalpy (kcal/mol) |
| --- | --- |
| C=C[C@H](C)OC(=O)Cc1ccc(N)cc1 | 0.0 |
| C=C[C@H](OC(=O)CCN)c1ccccc1 | 7.0 |
| C=C[C@H](CC)OC(=O)Cc1ccncc1 | 7.6 |
| CC(=O)O[C@H](CC1CC1)c1ccncc1 | 12.3 |
| C=C[C@H](O)OC/C=C/c1ccc(N)cc1 | 28.7 |
| C=C(CO/C=C\CO)c1ccc(N)cc1 | 32.5 |
| C=C[C@H](OC/C=C\O)c1ccc(N)cc1 | 32.7 |
| C=C(CO)CO/C=C\c1ccc(N)cc1 | 33.3 |
| C=C(CO/C=C\c1ccc(N)cc1)OC | 38.1 |
| C=C[C@H](N)OC/C=C\Oc1ccccc1 | 43.2 |
| C=C(CO/C=C\CN)Oc1ccccc1 | 46.3 |
| C=C(CO/C=C\COC)c1ccncc1 | 51.6 |

### C13H15NS (±0.7 kcal/mol)

| isomer | relative enthalpy (kcal/mol) |
| --- | --- |
| CC(C)c1ccc(-c2ccc(N)cc2)s1 | 0.0 |
| CC(C)(C)c1ccc(-c2ccncc2)s1 | 4.9 |
| CSc1cccc2ccc(N(C)C)cc12 | 10.4 |
| CSc1ccc2cccc(N(C)C)c2c1 | 11.0 |
| Cc1ccc(-c2ccc(N(C)C)s2)cc1 | 16.0 |
| CN(C)Cc1cccc(-c2cccs2)c1 | 18.4 |

### C5H8O2Si (±0.18 kcal/mol)

| isomer | relative enthalpy (kcal/mol) |
| --- | --- |
| O=C/C=C/C(=O)C[SiH3] | 0.0 |
| O=C/C=C\C(=O)C[SiH3] | 2.9 |

### C11H12N4O4S2 (±0.3 kcal/mol)

| isomer | relative enthalpy (kcal/mol) |
| --- | --- |
| CO[C@H]1[C@H](S(=O)(=O)c2nccnn2)CS[C@]1(C#N)C(C)=O | 0.0 |
| CO[C@H]1[C@@H](S(=O)(=O)c2nccnn2)CS[C@]1(C#N)C(C)=O | 0.6 |
| CO[C@H]1[C@H](S(=O)(=O)c2nccnn2)CS[C@@]1(C#N)C(C)=O | 0.8 |
| CO[C@H]1[C@@H](S(=O)(=O)c2nccnn2)CS[C@@]1(C#N)C(C)=O | 3.0 |

### C6H13N3O3S (±0.2 kcal/mol)

| isomer | relative enthalpy (kcal/mol) |
| --- | --- |
| NC(=O)[C@H]1CCCN[C@@H]1S(N)(=O)=O | 0.0 |
| NC(=O)[C@H]1CCCN[C@H]1S(N)(=O)=O | 0.5 |

### C15H28S2 (±0.3 kcal/mol)

| isomer | relative enthalpy (kcal/mol) |
| --- | --- |
| C[C@H]1C[C@H](C(C)(C)C)CC[C@H]2CSCC[C@@H]2S1 | 0.0 |
| C[C@H]1C[C@H](C(C)(C)C)CC[C@@H]2CSCC[C@@H]2S1 | 1.2 |
| C[C@H]1C[C@@H](C(C)(C)C)CC[C@H]2CSCC[C@H]2S1 | 1.5 |
| C[C@H]1C[C@H](C(C)(C)C)CC[C@@H]2CSCC[C@H]2S1 | 2.9 |